Calculated forces (±9 meV/Å), one bond to hydrogen stretched or pressed. Atoms in the order of the SMILES, hydrogens last

molecule,bond,relaxed length (Å),length (Å),"force on H, away from its neighbour (meV/Å)",energy above the relaxed shape (meV)
CS(=O)(=O)COC(=N)CC1CC1,C5–H16,1.089,1.308,-3971,535
CC#C[C@@H]1CC[C@@H]1CF,C6–H16,1.087,1.305,-3932,525